## Reaction energies (computed, gas phase, 298.15 K, from a machine-learned potential, ±0.8 kcal/mol)

reaction: type, ΔH (kcal/mol), ΔG (kcal/mol)
- COc1ccc(C(C)C)cc1 + O=CO (formic acid) = COc1ccc(C(C)C(=O)O)cc1 + C (methane): reverse of the exchange of groups with methane, -9.1, -7.2
- COc1ccc(C(C)C(=O)O)c(Cl)c1 + Cl (hydrogen chloride) = COc1ccc(C(C)C(=O)O)cc1 + ClCl (chlorine): reverse of the chlorination of the aromatic ring, 29.2, 28.5
- CC(C(=O)O)c1ccc(OCCl)cc1 + Cl (hydrogen chloride) = COc1ccc(C(C)C(=O)O)cc1 + ClCl (chlorine): reverse of the chlorination of a saturated carbon, 30.2, 29.4
- CCC(=O)O (propionic acid) + COc1ccc(C)cc1 = COc1ccc(C(C)C(=O)O)cc1 + C (methane): reverse of the exchange of groups with methane, -2.8, 0.5